# Deprotonation enthalpies of CC(C)C1CCC(=O)O1, computed (gas phase, 298.15 K, machine-learned potential, ±2 kJ/mol)

ion formed: atom; deprotonation enthalpy (kJ/mol)
CC(C)C1C[CH-]C(=O)O1: C; 1544